# Conformers (computed, gas phase, atoms numbered as in the SMILES, hydrogens last, ±0.004 eV)

## NS(=O)(=O)[C@]1(F)Cc2cccc(C(F)(F)F)c21

| conformer | shape | ΔE (eV) |
| --- | --- | --- |
| 1 | H18-N1-S2-O3 -179°; N1-S2-C5-F6 -47°; C11-C12-C13-F14 -52° | 0.000 |
| 2 | H18-N1-S2-O3 143°; N1-S2-C5-F6 57°; C11-C12-C13-F14 152° | 0.054 |
| 3 | H18-N1-S2-O3 121°; N1-S2-C5-F6 -175°; C11-C12-C13-F14 -95° | 0.098 |
| 4 | H18-N1-S2-O3 175°; N1-S2-C5-F6 -166°; C11-C12-C13-F14 141° | 0.153 |

## NS(=O)(=O)[C@]1(F)N[C@H](S(=O)(=O)CC(F)(F)F)CO1

| conformer | shape | ΔE (eV) |
| --- | --- | --- |
| 1 | H19-N1-S2-O3 -169°; N1-S2-C5-F6 -169°; N7-C8-S9-O10 171°; C8-S9-C12-C13 63°; S9-C12-C13-F14 179°; hydrogen bond N1-H···O11 2.26 Å | 0.000 |
| 2 | H19-N1-S2-O3 -136°; N1-S2-C5-F6 -59°; N7-C8-S9-O10 -170°; C8-S9-C12-C13 -111°; S9-C12-C13-F14 61° | 0.089 |
| 3 | H19-N1-S2-O3 173°; N1-S2-C5-F6 -172°; N7-C8-S9-O10 -103°; C8-S9-C12-C13 69°; S9-C12-C13-F14 68° | 0.093 |
| 4 | H19-N1-S2-O3 -42°; N1-S2-C5-F6 -65°; N7-C8-S9-O10 -173°; C8-S9-C12-C13 80°; S9-C12-C13-F14 68° | 0.189 |
| 5 | H19-N1-S2-O3 143°; N1-S2-C5-F6 52°; N7-C8-S9-O10 -42°; C8-S9-C12-C13 81°; S9-C12-C13-F14 68° | 0.273 |